Geometry, calculated (gas phase, Å, at the energy minimum)

28
C10H14N2O2
H -2.930 0.311 0.648
H -1.307 -0.546 3.019
C -0.755 0.078 2.316
C -0.899 -0.485 0.900
C -0.392 1.406 -0.789
H -2.837 -1.377 1.104
H 1.420 -2.685 -1.301
O -2.438 2.170 -1.512
C 1.667 1.541 -1.985
H 1.610 -3.502 0.094
O -1.912 2.484 0.569
C -0.019 0.260 -0.088
N 1.214 -2.664 -0.311
C 0.401 2.038 -1.737
N -1.686 2.059 -0.555
H 0.290 0.097 2.629
H 0.018 2.905 -2.254
H 1.566 -1.477 1.358
H 3.085 0.020 -1.471
C 2.094 0.416 -1.290
H -0.515 -1.503 0.900
C 1.276 -0.227 -0.365
C 1.812 -1.472 0.297
C -2.369 -0.607 0.492
H 2.311 2.022 -2.707
H -1.144 1.091 2.372
H 2.904 -1.447 0.223
H -2.466 -0.905 -0.552

Structure: CC(C)c1c(CN)cccc1[N+](=O)[O-]